**Calculated bonds broken and formed (isolated molecules, 298.15 K, bond dissociation enthalpies in kJ/mol, ±2 kJ/mol)**

C=CCNc1cccc(Cl)c1 + water, O -> OCNc1cccc(Cl)c1 + ethylene, C=C: ΔH 42.2 kJ/mol
  broken: C-C in C=CCNc1cccc(Cl)c1 383.9, O-H in water, O 496.4
  formed: C-O in OCNc1cccc(Cl)c1 376.0, C-H in ethylene, C=C 462.1